# Bond dissociation enthalpies of COc1cc(F)nc([N+](=O)[O-])c1 (calculated, isolated molecules, 298.15 K, from a machine-learned potential, ±0.5 kcal/mol)

bond: radicals formed | bond dissociation enthalpy (kcal/mol)
C-N: COc1c[c]nc(F)c1 + O=[N+][O-] | 66.4
C-O: methyl radical, [CH3] + [O]c1cc(F)nc([N+](=O)[O-])c1 | 76.8
C-H: [CH2]Oc1cc(F)nc([N+](=O)[O-])c1 + hydrogen atom, [H] | 99.6
C-O: methoxy radical, C[O] + O=[N+]([O-])c1c[c]cc(F)n1 | 105.6
C-H: COc1[c]c(F)nc([N+](=O)[O-])c1 + hydrogen atom, [H] | 116.3
C-H: COc1[c]c([N+](=O)[O-])nc(F)c1 + hydrogen atom, [H] | 116.4
C-F: COc1c[c]nc([N+](=O)[O-])c1 + fluorine atom, [F] | 126.5